**Isomers of C12H23N3O3SSi, computed (gas phase, 298.15 K, machine-learned potential, ±0.3 kcal/mol)**

isomer	enthalpy above the lowest of these (kcal/mol)
C[Si](C)(C)[C@H]1C[C@@H](S(=O)(=O)c2cnn[nH]2)CC[C@@H]1CO	0.0
C[Si](C)(C)[C@H]1C[C@@H](S(=O)(=O)c2cnn[nH]2)CC[C@H]1CO	0.9
C[Si](C)(C)[C@H]1C[C@H](S(=O)(=O)c2cnn[nH]2)CC[C@H]1CO	1.7
C[Si](C)(C)[C@H]1C[C@H](S(=O)(=O)c2cnn[nH]2)CC[C@@H]1CO	1.9